Reaction energies (computed, isolated molecules, 298.15 K, ±0.6 kcal/mol)

reaction: reaction enthalpy (kcal/mol); ΔG (kcal/mol)
Brc1cnccn1 + Cl (hydrogen chloride) ⇌ Clc1cnccn1 + Br (hydrogen bromide): 0.6; 0.6
Brc1cnccn1 + ClCl (chlorine) ⇌ Clc1nccnc1Br + Cl (hydrogen chloride): -27.9; -27.3
Brc1cnccn1 + O[N+](=O)[O-] (nitric acid) ⇌ O=[N+]([O-])c1nccnc1Br + O (water): -21.3; -20.3
Brc1cnccn1 + O[N+](=O)[O-] (nitric acid) ⇌ O=[N+]([O-])c1cncc(Br)n1 + O (water): -24.8; -23.5